# Electron affinities of radicals (calculated, isolated molecules, 298.15 K, ±0.6 kcal/mol)

radical: anion; electron affinity (kcal/mol)
- [CH2]C(=O)ON1CCC(C(F)(F)F)CC1: [CH2-]C(=O)ON1CCC(C(F)(F)F)CC1; 46.0